## Reaction thermochemistry, calculated (isolated molecules, 298.15 K, ±2 kJ/mol)

reaction	heat of reaction (kJ/mol)
CC(Cl)CCCC#N + Cl ⇌ CCCCCC#N + ClCl	134
CCCCCC(N)=O ⇌ CCCCCC#N + O	69
CCCCC(Cl)C#N + Cl ⇌ CCCCCC#N + ClCl	101
C#N + CCCCCC ⇌ CCCCCC#N + C	-44
CC(C)(Cl)N1CCC(O)C1 + Cl ⇌ CC(C)N1CCC(O)C1 + ClCl	156
CC(C)N1CCC(O)C1Cl + Cl ⇌ CC(C)N1CCC(O)C1 + ClCl	156
CC + CCN1CCC(O)C1 ⇌ CC(C)N1CCC(O)C1 + C	-20
CC(C)N1CCC(=O)C1 + [H][H] ⇌ CC(C)N1CCC(O)C1	-58
CC=NC + CCF ⇌ CN=CCCF + C	-4
FCCC=NCCl + Cl ⇌ CN=CCCF + ClCl	120
CNCCCF ⇌ CN=CCCF + [H][H]	86
CCC=NC + CF ⇌ CN=CCCF + C	-22